**Computed conformers (gas phase, atoms numbered as in the SMILES, hydrogens last, machine-learned potential, ±0.1 kcal/mol)**

**CC/C(COC)=N\O**

| conformer | shape | relative energy (kcal/mol) |
| --- | --- | --- |
| 1 | C1-C2-C3-C4 -96°; C2-C3-C4-O5 -58°; C3-C4-O5-C6 -69°; C3-N7-O8-H19 179° | 0.00 |
| 2 | C1-C2-C3-C4 -98°; C2-C3-C4-O5 59°; C3-C4-O5-C6 74°; C3-N7-O8-H19 178° | 0.03 |
| 3 | C1-C2-C3-C4 -100°; C2-C3-C4-O5 53°; C3-C4-O5-C6 -178°; C3-N7-O8-H19 179° | 0.50 |
| 4 | C1-C2-C3-C4 -93°; C2-C3-C4-O5 -58°; C3-C4-O5-C6 178°; C3-N7-O8-H19 178° | 0.69 |

**CC/C(COc1ccccc1)=N/O**

| conformer | shape | relative energy (kcal/mol) |
| --- | --- | --- |
| 1 | C1-C2-C3-C4 -62°; C2-C3-C4-O5 -28°; C3-C4-O5-C6 -73°; C4-O5-C6-C7 -1°; C3-N12-O13-H26 -178° | 0.00 |
| 2 | C1-C2-C3-C4 -177°; C2-C3-C4-O5 -33°; C3-C4-O5-C6 -72°; C4-O5-C6-C7 -1°; C3-N12-O13-H26 -179° | 0.45 |
| 3 | C1-C2-C3-C4 -70°; C2-C3-C4-O5 -11°; C3-C4-O5-C6 179°; C4-O5-C6-C7 -179°; C3-N12-O13-H26 -179° | 0.57 |
| 4 | C1-C2-C3-C4 -178°; C2-C3-C4-O5 -4°; C3-C4-O5-C6 179°; C4-O5-C6-C7 0°; C3-N12-O13-H26 -180° | 0.78 |
| 5 | C1-C2-C3-C4 92°; C2-C3-C4-O5 -44°; C3-C4-O5-C6 -78°; C4-O5-C6-C7 -178°; C3-N12-O13-H26 -179° | 1.19 |